Calculated enthalpies of isomers (isolated molecules, 298.15 K)

C14H18N4O2S (±1.3 kJ/mol):

isomer: ΔH relative to the lowest isomer listed (kJ/mol)
NC(=O)c1cncc(NC(=O)[C@]23CCN[C@@H]2CCSC3)c1: 0.0
NC(=O)c1cncc(NC(=O)[C@]23CCN[C@H]2CCSC3)c1: 10.0

C19H21NO2S2 (±4 kJ/mol):

CO[C@H](NC(=O)c1ccccc1)c1ccc2c(c1)[C@H](SC)SCC2: 0.0
C=C[C@H](C(=O)c1ccccc1C)[C@H]1CCSC[C@@H]1Oc1cnsc1: 125.7

C5H8BrNO (±1.5 kJ/mol):

CN1C[C@H](Br)CC1=O: 0.0
CC(=O)N/C=C(/C)Br: 20.3
O=CN1CC[C@H](Br)C1: 26.4
CC(=O)NC/C=C\Br: 57.8
C=CCNC(=O)CBr: 64.3
CC(=O)C/C=N/CBr: 102.5
COC[C@H](Br)CC#N: 110.7
COCC[C@H](Br)C#N: 126.2
C=CCOC(=N)CBr: 135.7
O=C[C@H]1CCN(Br)C1: 172.1
C=C[C@H](Br)O/C=C\N: 184.5
O=N[C@H](Br)CC1CC1: 343.4

C5H4F3NO3 (±2 kJ/mol):

NC(=O)CC(=C=O)OC(F)(F)F: 0.0
O=C(/C=C/C(F)(F)F)C[N+](=O)[O-]: 261.2

C2H3Cl2NO (±1.2 kJ/mol):

NC(=O)C(Cl)Cl: 0.0
O/N=C(\Cl)CCl: 191.7
O=N[C@H](Cl)CCl: 264.4

C11H20FN2OP (±1.1 kJ/mol):

CP(C)[C@]12CCC[C@H]1[C@@](F)(C(N)=O)NCC2: 0.0
CP(C)[C@]12CCC[C@H]1[C@](F)(C(N)=O)NCC2: 11.7
CP(C)[C@]12CCC[C@@H]1[C@@](F)(C(N)=O)NCC2: 29.1
CP(C)[C@]12CCC[C@@H]1[C@](F)(C(N)=O)NCC2: 40.8